**Computed reaction energies (isolated molecules, 298.15 K, machine-learned potential, ±4 kJ/mol)**

reaction	type	reaction enthalpy (kJ/mol)
O=c1cc(B(O)O)oc2ccccc12 + O[N+](=O)[O-] (nitric acid) = O=c1cc(B(O)O)oc2cc([N+](=O)[O-])ccc12 + O (water)	nitration of the aromatic ring with nitric acid	-118
O=c1cc(B(O)O)oc2ccccc12 + ClCl (chlorine) = O=c1cc(B(O)O)oc2c(Cl)cccc12 + Cl (hydrogen chloride)	chlorination of the aromatic ring	-115
O=c1cc(B(O)O)oc2ccccc12 + O[N+](=O)[O-] (nitric acid) = O=c1cc(B(O)O)oc2c([N+](=O)[O-])cccc12 + O (water)	nitration of the aromatic ring with nitric acid	-103
O=c1cc(B(O)O)oc2ccccc12 + ClCl (chlorine) = O=c1cc(B(O)O)oc2ccc(Cl)cc12 + Cl (hydrogen chloride)	chlorination of the aromatic ring	-118